Computed reaction energies (isolated molecules, 298.15 K, ±1.8 to 4 kJ/mol):

reaction	type	ΔH (kJ/mol)	Gibbs energy of reaction (kJ/mol)	log10 K
COC1CCC1c1ccc(Cl)cc1 + ClCl ⇌ COC1CCC1c1ccc(Cl)c(Cl)c1 + Cl	chlorination of the aromatic ring	-115	-112	19.6
COC1CCC1c1ccc(Cl)cc1 + [H][H] ⇌ COC(C)C(C)c1ccc(Cl)cc1	opening of the four-membered ring with hydrogen	-136	-106	18.6
COC1CCC1c1ccc(Cl)cc1 + ClCl ⇌ ClCOC1CCC1c1ccc(Cl)cc1 + Cl	chlorination of a saturated carbon	-135	-130	22.9
COC1CCC1c1ccc(Cl)cc1 + [H][H] ⇌ CCC(COC)c1ccc(Cl)cc1	opening of the four-membered ring with hydrogen	-126	-96	16.8
COC1CCC1c1ccc(Cl)cc1 + O[N+](=O)[O-] ⇌ COC1CCC1c1ccc(Cl)cc1[N+](=O)[O-] + O	nitration of the aromatic ring with nitric acid	-113	-106	18.6
COC1CCC1c1ccc(Cl)cc1 + ClCl ⇌ COC1CCC1c1ccc(Cl)cc1Cl + Cl	chlorination of the aromatic ring	-120	-117	20.5
COC1CCC1c1ccc(Cl)cc1 + O[N+](=O)[O-] ⇌ COC1CCC1c1ccc(Cl)c([N+](=O)[O-])c1 + O	nitration of the aromatic ring with nitric acid	-100	-94	16.5
COC1CCC1c1ccc(Cl)cc1 + ClCl ⇌ COC1C(Cl)CC1c1ccc(Cl)cc1 + Cl	chlorination of a saturated carbon	-132	-130	22.7
C#CCC(C)COC + C ⇌ C#CCC + CCCOC	exchange of groups with methane	22	12	-2.1
C#CCC(C)COC + ClCl ⇌ C#CCC(C)COCCl + Cl	chlorination of a saturated carbon	-136	-132	23.2
C#CCC(C)COC + [H][H] ⇌ C=CCC(C)COC	hydrogenation of the C#C bond to C=C	-164	-127	22.3
C#CCC(C)COC + ClCl ⇌ C#CCC(C)(Cl)COC + Cl	chlorination of a saturated carbon	-133	-129	22.6
NC(O)(S)CC1CO1 + O ⇌ NC(O)(S)CC(O)CO	opening of the epoxide with water	-91	-47	8.2
NC(O)(S)CC1CO1 + ClCl ⇌ NC(O)(S)CC1(Cl)CO1 + Cl	chlorination of a saturated carbon	-120	-118	20.6
NC(O)(S)CC1CO1 + ClCl ⇌ NC(O)(S)CC1OC1Cl + Cl	chlorination of a saturated carbon	-123	-122	21.4
NC(O)(S)CC1CO1 ⇌ NC(S)=CC1CO1 + O	loss of water	48	-2	0.3
NC(O)(S)CC1CO1 + C ⇌ CC(N)(O)S + CC1CO1	exchange of groups with methane	17	6	-1.1
NC(O)(S)CC1CO1 + C ⇌ CCC1CO1 + NC(O)S	exchange of groups with methane	35	23	-4.0
Fc1ncc(Cl)cn1 + ClCl ⇌ Fc1ncc(Cl)c(Cl)n1 + Cl	chlorination of the aromatic ring	-119	-118	20.6
Fc1ncc(Cl)cn1 + O[N+](=O)[O-] ⇌ O=[N+]([O-])c1nc(F)ncc1Cl + O	nitration of the aromatic ring with nitric acid	-84	-82	14.3
NCCC=C=CCF + O ⇌ NCCCC(O)=CCF	addition of water to the C=C bond	-111	-60	10.6
NCCC=C=CCF + BrBr ⇌ NCCC(Br)C(Br)=CCF	addition of bromine to the C=C bond	-164	-114	20.0
NCCC=C=CCF + C=CC=C ⇌ NCCC=C1CC=CCC1CF	Diels-Alder reaction with 1,3-butadiene	-215	-149	26.0
NCCC=C=CCF + Cl ⇌ NCCC(Cl)C=CCF	addition of hydrogen chloride to the C=C bond	-110	-64	11.2
NCCC=C=CCF + C ⇌ C=C=CCCN + CCF	exchange of groups with methane	10	3	-0.5
NCCC=C=CCF + C ⇌ CC=C=CCF + CCN	exchange of groups with methane	13	4	-0.7
NCCC=C=CCF + BrBr ⇌ NCCC=C(Br)C(Br)CF	addition of bromine to the C=C bond	-162	-110	19.3
NCCC=C=CCF + [H][H] ⇌ NCCCC=CCF	hydrogenation of the C=C bond	-165	-127	22.3
NCCC(O)F + C ⇌ CC(O)F + CCN	exchange of groups with methane	26	14	-2.4
NCCC(O)F ⇌ NCC=CF + O	loss of water	99	47	-8.2
NCCC(O)F + C ⇌ CCC(O)F + CN	exchange of groups with methane	34	22	-3.9
NCCC(O)F ⇌ NCCC(=O)F + [H][H]	loss of hydrogen from the alcohol	50	8	-1.4
NCCC(O)F + ClCl ⇌ NCCC(O)(F)Cl + Cl	chlorination of a saturated carbon	-136	-133	23.3
NCCC(O)F + ClCl ⇌ NC(Cl)CC(O)F + Cl	chlorination of a saturated carbon	-135	-136	23.8
CC(CCO)C(=O)NCCc1ccccc1 + ClCl ⇌ CC(CCO)C(=O)NCCc1ccccc1Cl + Cl	chlorination of the aromatic ring	-123	-118	20.7
CC(CCO)C(=O)NCCc1ccccc1 ⇌ C=CC(C)C(=O)NCCc1ccccc1 + O	loss of water	47	-4	0.7
CC(CCO)C(=O)NCCc1ccccc1 ⇌ CC(CC=O)C(=O)NCCc1ccccc1 + [H][H]	loss of hydrogen from the alcohol	69	33	-5.8
CC(CCO)C(=O)NCCc1ccccc1 + ClCl ⇌ CC(CCO)C(=O)NCCc1cccc(Cl)c1 + Cl	chlorination of the aromatic ring	-118	-115	20.1
CC(CCO)C(=O)NCCc1ccccc1 + O[N+](=O)[O-] ⇌ CC(CCO)C(=O)NCCc1cccc([N+](=O)[O-])c1 + O	nitration of the aromatic ring with nitric acid	-133	-125	22.0
CC(CCO)C(=O)NCCc1ccccc1 + O ⇌ CC(CCO)C(=O)O + NCCc1ccccc1	hydrolysis of the C(=O)-N bond	40	29	-5.1
CC(CCO)C(=O)NCCc1ccccc1 + ClCl ⇌ CC(CCO)C(=O)NC(Cl)Cc1ccccc1 + Cl	chlorination of a saturated carbon	-126	-126	22.0
CC(CCO)C(=O)NCCc1ccccc1 + C ⇌ CC(=O)NCCc1ccccc1 + CCCCO	exchange of groups with methane	32	11	-2.0
COc1cccnn1 + ClCl ⇌ COc1ccc(Cl)nn1 + Cl	chlorination of the aromatic ring	-121	-119	20.8
COc1cccnn1 + ClCl ⇌ COc1cc(Cl)cnn1 + Cl	chlorination of the aromatic ring	-118	-117	20.4
COc1cccnn1 + O[N+](=O)[O-] ⇌ COc1ccc([N+](=O)[O-])nn1 + O	nitration of the aromatic ring with nitric acid	-110	-105	18.4
COc1cccnn1 + ClCl ⇌ ClCOc1cccnn1 + Cl	chlorination of a saturated carbon	-120	-118	20.6
COc1cccnn1 + O[N+](=O)[O-] ⇌ COc1nnccc1[N+](=O)[O-] + O	nitration of the aromatic ring with nitric acid	-89	-85	14.8
CC(=O)CNC(=O)Nc1ccc(C(F)(F)F)cc1 + C ⇌ CC=O + CCNC(=O)Nc1ccc(C(F)(F)F)cc1	exchange of groups with methane	45	37	-6.5
CC(=O)CNC(=O)Nc1ccc(C(F)(F)F)cc1 + ClCl ⇌ CC(=O)C(Cl)NC(=O)Nc1ccc(C(F)(F)F)cc1 + Cl	chlorination of a saturated carbon	-121	-117	20.5
CC(=O)CNC(=O)Nc1ccc(C(F)(F)F)cc1 + O ⇌ CC(O)(O)CNC(=O)Nc1ccc(C(F)(F)F)cc1	hydration of the carbonyl group	-32	24	-4.1
CC(=O)CNC(=O)Nc1ccc(C(F)(F)F)cc1 + ClCl ⇌ O=C(CCl)CNC(=O)Nc1ccc(C(F)(F)F)cc1 + Cl	chlorination of a saturated carbon	-98	-92	16.1
CC(=O)CNC(=O)Nc1ccc(C(F)(F)F)cc1 + ClCl ⇌ CC(=O)CNC(=O)Nc1ccc(C(F)(F)F)c(Cl)c1 + Cl	chlorination of the aromatic ring	-110	-106	18.6
CC(=O)CNC(=O)Nc1ccc(C(F)(F)F)cc1 + CN ⇌ CN=C(C)CNC(=O)Nc1ccc(C(F)(F)F)cc1 + O	imine formation with methylamine	-8	-2	0.3
CC(=O)CNC(=O)Nc1ccc(C(F)(F)F)cc1 + C ⇌ CC(=O)CNC(=O)Nc1ccc(C)cc1 + FC(F)F	exchange of groups with methane	27	16	-2.7
CC(=O)CNC(=O)Nc1ccc(C(F)(F)F)cc1 + CO ⇌ COC(C)(O)CNC(=O)Nc1ccc(C(F)(F)F)cc1	addition of methanol to the carbonyl group	-44	18	-3.2
CC(=O)Oc1ccc(Br)o1 + O[N+](=O)[O-] ⇌ CC(=O)Oc1cc([N+](=O)[O-])c(Br)o1 + O	nitration of the aromatic ring with nitric acid	-102	-96	16.8
CC(=O)Oc1ccc(Br)o1 + ClCl ⇌ CC(=O)Oc1oc(Br)cc1Cl + Cl	chlorination of the aromatic ring	-104	-103	18.1
CC(=O)Oc1ccc(Br)o1 + ClCl ⇌ O=C(CCl)Oc1ccc(Br)o1 + Cl	chlorination of a saturated carbon	-92	-89	15.5
CC(=O)Oc1ccc(Br)o1 + C ⇌ CC + O=COc1ccc(Br)o1	exchange of groups with methane	44	44	-7.6
CC(=O)Oc1ccc(Br)o1 + Cl ⇌ CC(=O)Oc1ccc(Cl)o1 + Br	exchange of bromine for chlorine	3	3	-0.5
CC(=O)Oc1ccc(Br)o1 + ClCl ⇌ CC(=O)Oc1cc(Cl)c(Br)o1 + Cl	chlorination of the aromatic ring	-107	-105	18.5
CC(=O)Oc1ccc(Br)o1 + O[N+](=O)[O-] ⇌ CC(=O)Oc1oc(Br)cc1[N+](=O)[O-] + O	nitration of the aromatic ring with nitric acid	-109	-102	17.8
CC(=O)Oc1ccc(Br)o1 + O ⇌ CC(=O)O + Oc1ccc(Br)o1	hydrolysis of the C(=O)-O bond	-11	-18	3.2
C[Si](C)(C)C=C=Cc1ccncc1 + [H][H] ⇌ C[Si](C)(C)CC=Cc1ccncc1	hydrogenation of the C=C bond	-152	-115	20.2
C[Si](C)(C)C=C=Cc1ccncc1 + Cl ⇌ C[Si](C)(C)C=CC(Cl)c1ccncc1	addition of hydrogen chloride to the C=C bond	-70	-24	4.2
C[Si](C)(C)C=C=Cc1ccncc1 + ClCl ⇌ C[Si](C)(C)C=C=Cc1ccncc1Cl + Cl	chlorination of the aromatic ring	-120	-117	20.5
C[Si](C)(C)C=C=Cc1ccncc1 + BrBr ⇌ C[Si](C)(C)C(Br)C(Br)=Cc1ccncc1	addition of bromine to the C=C bond	-137	-86	15.1
C[Si](C)(C)C=C=Cc1ccncc1 + O[N+](=O)[O-] ⇌ C[Si](C)(C)C=C=Cc1ccncc1[N+](=O)[O-] + O	nitration of the aromatic ring with nitric acid	-109	-101	17.7
C[Si](C)(C)C=C=Cc1ccncc1 + C ⇌ C=C=C[Si](C)(C)C + Cc1ccncc1	exchange of groups with methane	30	16	-2.8
C[Si](C)(C)C=C=Cc1ccncc1 + ClCl ⇌ C[Si](C)(C)C=C=Cc1ccnc(Cl)c1 + Cl	chlorination of the aromatic ring	-130	-127	22.2
C[Si](C)(C)C=C=Cc1ccncc1 + BrBr ⇌ C[Si](C)(C)C=C(Br)C(Br)c1ccncc1	addition of bromine to the C=C bond	-128	-78	13.7
CC(=O)Nc1ccno1 + ClCl ⇌ CC(=O)Nc1oncc1Cl + Cl	chlorination of the aromatic ring	-90	-86	15.1
CC(=O)Nc1ccno1 + ClCl ⇌ CC(=O)Nc1cc(Cl)no1 + Cl	chlorination of the aromatic ring	-111	-109	19.1
CC(=O)Nc1ccno1 + O[N+](=O)[O-] ⇌ CC(=O)Nc1cc([N+](=O)[O-])no1 + O	nitration of the aromatic ring with nitric acid	-90	-84	14.8
CC(=O)Nc1ccno1 + O[N+](=O)[O-] ⇌ CC(=O)Nc1oncc1[N+](=O)[O-] + O	nitration of the aromatic ring with nitric acid	-106	-97	16.9
CC(=O)Nc1ccno1 + O ⇌ CC(=O)O + Nc1ccno1	hydrolysis of the C(=O)-N bond	4	-1	0.2
CC(=O)Nc1ccno1 + C ⇌ CC + O=CNc1ccno1	exchange of groups with methane	39	39	-6.8
CC(=O)Nc1ccno1 + ClCl ⇌ O=C(CCl)Nc1ccno1 + Cl	chlorination of a saturated carbon	-108	-104	18.2